**Calculated effects of one substituent (isolated molecules, 298.15 K, from a machine-learned potential, ±0.02 eV)**

Bond dissociation enthalpy:

substituent      molecule               product                      bond dissociation enthalpy (eV)
H                ClCCBr                 [Cl] + [CH2]CBr              3.555
methylsulfonyl   CS(=O)(=O)C(Cl)CBr     CS(=O)(=O)[CH]CBr + [Cl]     3.380
trifluoromethyl  FC(F)(F)C(Cl)CBr       FC(F)(F)[CH]CBr + [Cl]       3.433
ethynyl          C#CC(Cl)CBr            C#C[CH]CBr + [Cl]            2.975
isopropenyl      C=C(C)C(Cl)CBr         C=C(C)[CH]CBr + [Cl]         3.025
4-cyanophenyl    N#Cc1ccc(C(Cl)CBr)cc1  N#Cc1ccc([CH]CBr)cc1 + [Cl]  3.015

Deprotonation enthalpy:

substituent      molecule                     product                      deprotonation enthalpy (eV)
amino            Nc1cc(C=O)[nH]n1             Nc1cc(C=O)[n-]n1             14.772
hydroxymethyl    O=Cc1cc(CO)n[nH]1            O=Cc1cc(CO)n[n-]1            14.441
acetamido        CC(=O)Nc1cc(C=O)[nH]n1       CC(=O)Nc1cc(C=O)[n-]n1       14.448
4-methylphenyl   Cc1ccc(-c2cc(C=O)[nH]n2)cc1  Cc1ccc(-c2cc(C=O)[n-]n2)cc1  14.519
methoxy          COc1cc(C=O)[nH]n1            COc1cc(C=O)[n-]n1            14.705
trifluoromethyl  O=Cc1cc(C(F)(F)F)n[nH]1      O=Cc1cc(C(F)(F)F)n[n-]1      14.166
methylsulfonyl   CS(=O)(=O)c1cc(C=O)[nH]n1    CS(=O)(=O)c1cc(C=O)[n-]n1    13.977
benzyl           O=Cc1cc(Cc2ccccc2)n[nH]1     O=Cc1cc(Cc2ccccc2)n[n-]1     14.618

Proton affinity:

substituent      molecule           product                proton affinity (eV)
acetamido        CC(=O)NCC(=O)NCS   CC(=O)NCC(=[OH+])NCS   9.474
fluoro           O=C(CF)NCS         [OH+]=C(CF)NCS         8.842
formyl           O=CCC(=O)NCS       O=CCC(=[OH+])NCS       9.117
ethynyl          C#CCC(=O)NCS       C#CCC(=[OH+])NCS       9.006
cyano            N#CCC(=O)NCS       N#CCC(=[OH+])NCS       8.516
trifluoromethyl  O=C(CC(F)(F)F)NCS  [OH+]=C(CC(F)(F)F)NCS  8.722
acetyl           CC(=O)CC(=O)NCS    CC(=O)CC(=[OH+])NCS    9.310
dihydroxyboryl   O=C(CB(O)O)NCS     OB(O)CC(=[OH+])NCS     9.136